Electron affinities of radicals, calculated (gas phase, 298.15 K, machine-learned potential, ±1.9 kJ/mol)

{"radical": "CCOC1CCCC[N]1", "anion": "CCOC1CCCC[N-]1", "electron_affinity_kj_per_mol": 108}
{"radical": "N[C](S)C(=O)OCCl", "anion": "N[C-](S)C(=O)OCCl", "electron_affinity_kj_per_mol": 166}
{"radical": "CSCC([NH])CC#N", "anion": "CSCC([NH-])CC#N", "electron_affinity_kj_per_mol": 170}
{"radical": "CSCC(N)[CH]C#N", "anion": "CSCC(N)[CH-]C#N", "electron_affinity_kj_per_mol": 174}
{"radical": "[CH2]C(=O)C=C=CCF", "anion": "[CH2-]C(=O)C=C=CCF", "electron_affinity_kj_per_mol": 210}
{"radical": "CCCC([O])CF", "anion": "CCCC([O-])CF", "electron_affinity_kj_per_mol": 225}
{"radical": "N=CC[O]", "anion": "N=CC[O-]", "electron_affinity_kj_per_mol": 235}
{"radical": "NC([S])C(=O)OCCl", "anion": "NC([S-])C(=O)OCCl", "electron_affinity_kj_per_mol": 266}